## Bond dissociation enthalpies (calculated, isolated molecules, 298.15 K, ±0.019 eV)

### COCOC(=O)NCF

| bond | radicals formed | bond dissociation enthalpy (eV) |
| --- | --- | --- |
| C-O | methyl radical, [CH3] + [O]COC(=O)NCF | 3.551 |
| C-O | methoxy radical, C[O] + [CH2]OC(=O)NCF | 3.846 |
| C-O | [CH2]OC + [O]C(=O)NCF | 3.924 |
| C-O | COC[O] + O=[C]NCF | 4.207 |
| C-N | COCO[C]=O + [NH]CF | 4.325 |
| C-N | COCOC([NH])=O + [CH2]F | 4.409 |
| C-F | [CH2]NC(=O)OCOC + fluorine atom, [F] | 4.734 |
| C-H | [CH2]OCOC(=O)NCF + hydrogen atom, [H] | 4.235 |
| C-H | CO[CH]OC(=O)NCF + hydrogen atom, [H] | 4.297 |
| N-H | COCOC(=O)[N]CF + hydrogen atom, [H] | 4.796 |
| C-H | COCOC(=O)N[CH]F + hydrogen atom, [H] | 4.297 |

### C#CC(O)CC

| bond | radicals formed | bond dissociation enthalpy (eV) |
| --- | --- | --- |
| C-C | [C]#C + CC[CH]O | 5.198 |
| C-O | C#C[CH]CC + hydroxyl radical, [OH] | 3.595 |
| C-C | C#C[CH]O + ethyl radical, [CH2]C | 3.245 |
| C-C | C#CC([CH2])O + methyl radical, [CH3] | 3.972 |
| C-H | [C]#CC(O)CC + hydrogen atom, [H] | 5.774 |
| C-H | C#C[C](O)CC + hydrogen atom, [H] | 3.593 |
| O-H | C#CC([O])CC + hydrogen atom, [H] | 4.655 |
| C-H | C#CC(O)[CH]C + hydrogen atom, [H] | 4.341 |
| C-H | C#CC(O)C[CH2] + hydrogen atom, [H] | 4.405 |

### Oc1n[nH]nc1F

| bond | radicals formed | bond dissociation enthalpy (eV) |
| --- | --- | --- |
| C-O | hydroxyl radical, [OH] + Fc1[c]n[nH]n1 | 5.100 |
| C-F | Oc1[c]n[nH]n1 + fluorine atom, [F] | 5.571 |
| O-H | [O]c1n[nH]nc1F + hydrogen atom, [H] | 3.780 |
| N-H | OC1=N[N]N=C1F + hydrogen atom, [H] | 4.252 |